**Geometry (calculated, isolated molecules, Å, at the energy minimum)**

**c1coc([C@H]2O[C@H]2C2CCC2)c1, C10H12O2**

24
C10H12O2
H -2.2206 -0.0077 -0.6264
H -2.6891 1.4650 1.3527
H 2.2431 2.5844 -2.7252
C 0.3676 -1.2536 0.8522
C 2.0042 1.0685 -1.0721
C 1.4114 -1.2986 -0.1869
H 1.7573 -2.2740 -0.5124
C -1.2938 0.1020 2.3400
O 1.7390 -0.9616 1.1576
H -0.8753 0.8731 2.9818
C -0.6182 -0.1452 0.9708
H 2.2937 1.5675 -0.1650
H -2.2992 -1.4316 0.4309
O 1.3282 -0.5427 -2.4651
C -2.6043 0.4037 1.5803
H 1.3993 0.4871 -4.2588
H -0.1883 0.7775 0.5837
C 1.9810 1.5917 -2.4064
H 0.0387 -2.2127 1.2455
C 1.5975 -0.2213 -1.1693
H -3.5389 0.0562 2.0129
H -1.3723 -0.8290 2.9030
C -2.0278 -0.3762 0.3783
C 1.5667 0.5776 -3.2021

Rotational constants (GHz): 1.748, 0.582, 0.518

**ClC[C@H]1O[C@H]1C1CC1, C6H9ClO**

17
C6H9ClO
C -0.8088 0.0798 -0.7048
H -2.2533 0.5522 0.9110
O 1.1160 -1.2755 0.1388
C 1.7103 0.0134 -0.0409
C 1.5362 0.9709 1.0960
H 2.2383 0.7638 1.8979
C 0.5877 -0.4094 -0.8779
H -1.0726 -0.7859 1.3115
H 2.7061 -0.0099 -0.4702
H -1.0048 1.0254 -1.1930
H -2.8408 -0.6640 -1.2260
H 0.8349 -0.7407 -1.8815
Cl 1.8744 2.6269 0.5160
H 0.5219 0.9561 1.4745
C -1.5773 -0.2088 0.5521
H -1.6425 -1.9674 -0.7842
C -1.9258 -0.9270 -0.7194

Rotational constants (GHz): 3.158, 1.019, 0.886

**O=C(O)/C=N/C(=O)CCCl, C5H6ClNO3**

16
C5H6ClNO3
O 1.2795 0.3635 2.0582
O -1.4889 -3.4645 0.0703
H 1.9043 2.1020 0.3298
H 0.6004 -1.9659 0.6114
C 0.9155 1.7113 0.1044
O -2.7117 -1.6003 0.2081
N -0.5030 -0.1970 0.7238
H -2.4988 -0.6731 0.3975
C 0.7996 1.3108 -1.3514
H 1.0415 2.1423 -2.0046
C -1.5654 -2.2831 0.2540
H 0.1776 2.4918 0.3089
Cl 1.9464 -0.0050 -1.7325
C -0.3530 -1.4463 0.5549
C 0.6483 0.5737 1.0578
H -0.1923 0.9398 -1.5906

Rotational constants (GHz): 1.597, 0.672, 0.573

**O=C(O)/C=N\C(=O)CCCl, C5H6ClNO3**

16
C5H6ClNO3
H 2.6691 1.3640 2.4209
O 0.4584 -1.8311 -0.7293
O 2.7738 1.4526 1.4645
O 0.8246 0.3268 1.4899
C 0.1302 -0.6826 -0.8819
H -1.2668 0.8290 -0.3096
C 1.7997 0.9443 -0.6070
C -2.0970 -1.1150 0.1074
Cl -3.7647 -0.5009 0.2724
H 2.5252 1.6331 -1.0253
H -1.7102 -0.0819 -1.7443
C -1.2807 -0.1691 -0.7447
H -2.1566 -2.1015 -0.3371
H -1.6802 -1.1944 1.1060
C 1.7245 0.8522 0.8919
N 1.0507 0.2744 -1.3737

Rotational constants (GHz): 2.153, 0.544, 0.485